Calculated reaction thermochemistry (isolated molecules, 298.15 K, machine-learned potential, ±3 kJ/mol)

reaction	reaction enthalpy (kJ/mol)	ΔG (kJ/mol)
Clc1ccsc1C1CN1 + hydrogen chloride, Cl -> c1csc(C2CN2)c1 + chlorine, ClCl	122	120
O=[N+]([O-])c1ccc(C2CN2)s1 + water, O -> c1csc(C2CN2)c1 + nitric acid, O[N+](=O)[O-]	117	111
Clc1ccc(C2CN2)s1 + hydrogen chloride, Cl -> c1csc(C2CN2)c1 + chlorine, ClCl	107	105
ClC1NC1c1cccs1 + hydrogen chloride, Cl -> c1csc(C2CN2)c1 + chlorine, ClCl	128	126